# Calculated effects of one substituent (isolated molecules, 298.15 K, ±0.5 kcal/mol)

## Bond dissociation enthalpy

substituent: molecule | product | bond dissociation enthalpy (kcal/mol)
- carbamoyl: NC(=O)c1cc(S)n[nH]1 | NC(=O)c1[c]c(S)n[nH]1 + [H] | 120.6
- benzyl: Sc1cc(Cc2ccccc2)[nH]n1 | Sc1[c]c(Cc2ccccc2)[nH]n1 + [H] | 121.0
- ethyl: CCc1cc(S)n[nH]1 | CCc1[c]c(S)n[nH]1 + [H] | 121.0
- methyl: Cc1cc(S)n[nH]1 | Cc1[c]c(S)n[nH]1 + [H] | 121.1
- acetyl: CC(=O)c1cc(S)n[nH]1 | CC(=O)c1[c]c(S)n[nH]1 + [H] | 121.1
- acetamido: CC(=O)Nc1cc(S)n[nH]1 | CC(=O)Nc1[c]c(S)n[nH]1 + [H] | 121.3
- formyl: O=Cc1cc(S)n[nH]1 | O=Cc1[c]c(S)n[nH]1 + [H] | 121.5
- mercapto: Sc1cc(S)[nH]n1 | Sc1[c]c(S)[nH]n1 + [H] | 121.7
- ethynyl: C#Cc1cc(S)n[nH]1 | C#Cc1[c]c(S)n[nH]1 + [H] | 121.9
- methoxycarbonyl: COC(=O)c1cc(S)n[nH]1 | COC(=O)c1[c]c(S)n[nH]1 + [H] | 122.0
- carboxy: O=C(O)c1cc(S)n[nH]1 | O=C(O)c1[c]c(S)n[nH]1 + [H] | 122.1
- chloro: Sc1cc(Cl)[nH]n1 | Sc1[c]c(Cl)[nH]n1 + [H] | 122.3

- ethyl: CCCOCBr | CCCO[CH]Br + [H] | 96.8
- tert-butyl: CC(C)(C)COCBr | CC(C)(C)CO[CH]Br + [H] | 96.9
- aminomethyl: NCCOCBr | NCCO[CH]Br + [H] | 97.1
- fluoromethyl: FCCOCBr | FCCO[CH]Br + [H] | 97.2
- vinyl: C=CCOCBr | C=CCO[CH]Br + [H] | 97.3
- formyl: O=CCOCBr | O=CCO[CH]Br + [H] | 97.3
- trifluoromethyl: FC(F)(F)COCBr | FC(F)(F)CO[CH]Br + [H] | 97.4
- hydroxy: OCOCBr | OCO[CH]Br + [H] | 97.6
- methoxy: COCOCBr | COCO[CH]Br + [H] | 98.2
- methoxycarbonyl: COC(=O)COCBr | COC(=O)CO[CH]Br + [H] | 98.3
- acetamido: CC(=O)NCOCBr | CC(=O)NCO[CH]Br + [H] | 98.6
- chloro: ClCOCBr | ClCO[CH]Br + [H] | 98.7

## Hydrolysis of the C(=O)-N bond with O

substituent: molecule | product | reaction enthalpy (kcal/mol)
- acetoxy: CC(=O)OCN(C)C(=O)CC(C)C | CC(C)CC(=O)O + CNCOC(C)=O | 2.2
- nitro: CC(C)CC(=O)N(C)C[N+](=O)[O-] | CC(C)CC(=O)O + CNC[N+](=O)[O-] | 2.3
- cyano: CC(C)CC(=O)N(C)CC#N | CC(C)CC(=O)O + CNCC#N | 3.3
- trifluoromethyl: CC(C)CC(=O)N(C)CC(F)(F)F | CC(C)CC(=O)O + CNCC(F)(F)F | 4.4
- methoxycarbonyl: COC(=O)CN(C)C(=O)CC(C)C | CC(C)CC(=O)O + CNCC(=O)OC | 5.2
- mercapto: CC(C)CC(=O)N(C)CS | CC(C)CC(=O)O + CNCS | 5.2
- cyclopropyl: CC(C)CC(=O)N(C)CC1CC1 | CC(C)CC(=O)O + CNCC1CC1 | 5.4
- hydroxymethyl: CC(C)CC(=O)N(C)CCO | CC(C)CC(=O)O + CNCCO | 5.5
- methylsulfonyl: CC(C)CC(=O)N(C)CS(C)(=O)=O | CC(C)CC(=O)O + CNCS(C)(=O)=O | 6.0
- phenyl: CC(C)CC(=O)N(C)Cc1ccccc1 | CC(C)CC(=O)O + CNCc1ccccc1 | 6.0
- isopropyl: CC(C)CC(=O)N(C)CC(C)C | CC(C)CC(=O)O + CNCC(C)C | 6.2
- benzyl: CC(C)CC(=O)N(C)CCc1ccccc1 | CC(C)CC(=O)O + CNCCc1ccccc1 | 6.5